## Isomers, calculated (gas phase, 298.15 K)

### C7H11NO (±0.4 kcal/mol)

| isomer | ΔH relative to the lowest isomer listed (kcal/mol) |
| --- | --- |
| CC#CCC(=N)OCC | 8.9 |
| C=CCCOCCC#N | 0.0 |

### C16H23NO (±0.8 kcal/mol)

| isomer | ΔH relative to the lowest isomer listed (kcal/mol) |
| --- | --- |
| CC(=O)NC1(CCc2ccccc2)CCCCC1 | 0.0 |
| C[C@H](c1ccccc1)[C@]12CCCC[C@H]1OCNC2 | 27.5 |
| c1ccc(CO[C@H]2CCC[C@H]3CNC[C@H]3C2)cc1 | 36.8 |
| c1ccc(NC[C@H]2CCCC[C@H]3COC[C@@H]32)cc1 | 33.9 |
| CC(C)[C@@H]1CC[C@@H](C(=O)Nc2ccccc2)CC1 | 2.0 |

### C6H9NO3 (±0.2 kcal/mol)

| isomer | ΔH relative to the lowest isomer listed (kcal/mol) |
| --- | --- |
| CC(=O)N/C=C/CC(=O)O | 2.2 |
| CC(=O)N/C=C\CC(=O)O | 0.0 |

### C10H20N2O (±0.2 kcal/mol)

| isomer | ΔH relative to the lowest isomer listed (kcal/mol) |
| --- | --- |
| CC(C)(C)O/N=C/[C@H]1CCCNC1 | 0.8 |
| CC(C)(C)O/N=C\[C@H]1CCCNC1 | 0.0 |

### C15H18O (±0.3 kcal/mol)

| isomer | ΔH relative to the lowest isomer listed (kcal/mol) |
| --- | --- |
| CC(=O)Cc1cccc(/C=C/C2CCC2)c1 | 0.0 |
| CC(=O)Cc1cccc(/C=C\C2CCC2)c1 | 1.7 |

### C10H18O (±0.2 kcal/mol)

| isomer | ΔH relative to the lowest isomer listed (kcal/mol) |
| --- | --- |
| C=C[C@@H]1CC[C@H](COC)CC1 | 1.7 |
| C=C[C@@H]1CC[C@@H](COC)CC1 | 0.0 |